Bond dissociation enthalpies, calculated (gas phase, 298.15 K, some bonds left out, from a machine-learned potential, ±2 kJ/mol):

NCCC(=S)OCCc1ccccc1:

bond: radicals formed, bond dissociation enthalpy (kJ/mol)
C-O: NCCC([O])=S + [CH2]Cc1ccccc1, 280.4
C-C: [CH2]N + [CH2]C(=S)OCCc1ccccc1, 308.3
C-C: [CH2]OC(=S)CCN + [CH2]c1ccccc1, 333.1
C-N: [NH2] + [CH2]CC(=S)OCCc1ccccc1, 366.3
C-H: NC[CH]C(=S)OCCc1ccccc1 + [H], 368.2
C-H: NCCC(=S)OC[CH]c1ccccc1 + [H], 373.4
C-H: N[CH]CC(=S)OCCc1ccccc1 + [H], 379.7
C-C: [CH2]CN + S=[C]OCCc1ccccc1, 381.7
C-O: NCC[C]=S + [O]CCc1ccccc1, 405.6
C-H: NCCC(=S)O[CH]Cc1ccccc1 + [H], 410.9
N-H: [NH]CCC(=S)OCCc1ccccc1 + [H], 423.9
C-C: [CH2]COC(=S)CCN + [c]1ccccc1, 438.6
C-H: NCCC(=S)OCCc1c[c]ccc1 + [H], 471.1
C-H: NCCC(=S)OCCc1[c]cccc1 + [H], 472.0
C-H: NCCC(=S)OCCc1cc[c]cc1 + [H], 473.5

CC(=O)CCN=O:

C-N: [CH2]CC(C)=O + [N]=O, 172.3
C-C: [CH2]C(C)=O + [CH2]N=O, 234.2
C-H: CC(=O)C[CH]N=O + [H], 296.1
C-C: C[C]=O + [CH2]CN=O, 350.2
C-C: [CH3] + O=[C]CCN=O, 360.7
C-H: CC(=O)[CH]CN=O + [H], 394.8
C-H: [CH2]C(=O)CCN=O + [H], 404.5

COc1ccc2ccc(CO)cc2n1:

C-O: [CH3] + [O]c1ccc2ccc(CO)cc2n1, 311.2
C-O: [CH2]c1ccc2ccc(OC)nc2c1 + [OH], 338.8
C-H: COc1ccc2ccc([CH]O)cc2n1 + [H], 345.6
C-H: [CH2]Oc1ccc2ccc(CO)cc2n1 + [H], 412.2
C-C: COc1ccc2cc[c]cc2n1 + [CH2]O, 416.5
C-O: C[O] + OCc1ccc2cc[c]nc2c1, 439.6
O-H: COc1ccc2ccc(C[O])cc2n1 + [H], 440.9
C-H: COc1ccc2[c]cc(CO)cc2n1 + [H], 471.6
C-H: COc1c[c]c2ccc(CO)cc2n1 + [H], 472.3
C-H: COc1ccc2c[c]c(CO)cc2n1 + [H], 476.8
C-H: COc1[c]cc2ccc(CO)cc2n1 + [H], 479.7
C-H: COc1ccc2ccc(CO)[c]c2n1 + [H], 480.3

OCCC=Cc1cccc(CO)c1:

C-C: [CH2]O + [CH2]C=Cc1cccc(CO)c1, 287.2
C-O: [CH2]c1cccc(C=CCCO)c1 + [OH], 340.0
C-H: OC[CH]C=Cc1cccc(CO)c1 + [H], 348.3
C-H: O[CH]c1cccc(C=CCCO)c1 + [H], 353.8
C-H: O[CH]CC=Cc1cccc(CO)c1 + [H], 396.8
C-O: [OH] + [CH2]CC=Cc1cccc(CO)c1, 399.4
C-C: OCCC=Cc1c[c]ccc1 + [CH2]O, 414.4
C-C: [CH2]CO + [CH]=Cc1cccc(CO)c1, 431.9
C-H: OCCC=[C]c1cccc(CO)c1 + [H], 435.9
O-H: [O]Cc1cccc(C=CCCO)c1 + [H], 439.7
O-H: [O]CCC=Cc1cccc(CO)c1 + [H], 445.5
C-H: OCC[C]=Cc1cccc(CO)c1 + [H], 451.5
C-H: OCCC=Cc1[c]ccc(CO)c1 + [H], 469.4
C-H: OCCC=Cc1c[c]cc(CO)c1 + [H], 471.0
C-H: OCCC=Cc1cc[c]c(CO)c1 + [H], 473.1
C-H: OCCC=Cc1[c]c(CO)ccc1 + [H], 475.6
C-C: [CH]=CCCO + OCc1c[c]ccc1, 488.4

COC(=O)c1cccc2nccnc12:

C-O: [CH3] + [O]C(=O)c1cccc2nccnc12, 356.7
C-O: C[O] + O=[C]c1cccc2nccnc12, 410.3
C-H: [CH2]OC(=O)c1cccc2nccnc12 + [H], 415.2
C-C: CO[C]=O + [c]1cccc2nccnc12, 436.4
C-H: COC(=O)c1cccc2nc[c]nc12 + [H], 443.3
C-H: COC(=O)c1cccc2n[c]cnc12 + [H], 445.4
C-H: COC(=O)c1c[c]cc2nccnc12 + [H], 474.1
C-H: COC(=O)c1[c]ccc2nccnc12 + [H], 478.0
C-H: COC(=O)c1cc[c]c2nccnc12 + [H], 480.7

COc1ccc(N(O)C(=O)O)cc1:

N-O: COc1ccc([N]C(=O)O)cc1 + [OH], 208.8
C-O: [CH3] + [O]c1ccc(N(O)C(=O)O)cc1, 259.5
C-N: COc1ccc([N]O)cc1 + O=[C]O, 275.9
O-H: COc1ccc(N([O])C(=O)O)cc1 + [H], 298.3
C-N: COc1cc[c]cc1 + O=C(O)[N]O, 348.1
C-H: [CH2]Oc1ccc(N(O)C(=O)O)cc1 + [H], 408.1
C-O: C[O] + O=C(O)N(O)c1cc[c]cc1, 427.2
C-O: COc1ccc(N(O)[C]=O)cc1 + [OH], 443.5
C-H: COc1c[c]c(N(O)C(=O)O)cc1 + [H], 471.7
C-H: COc1[c]cc(N(O)C(=O)O)cc1 + [H], 472.2

OB(O)c1ncc(COC=Nc2cc3ccccc3cn2)s1:

C-O: [CH2]c1cnc(B(O)O)s1 + [O]C=Nc1cc2ccccc2cn1, 230.1
C-H: OB(O)c1ncc([CH]OC=Nc2cc3ccccc3cn2)s1 + [H], 374.9
C-N: [N]=COCc1cnc(B(O)O)s1 + [c]1cc2ccccc2cn1, 423.0
C-O: [O]Cc1cnc(B(O)O)s1 + [CH]=Nc1cc2ccccc2cn1, 435.5
C-H: OB(O)c1ncc(CO[C]=Nc2cc3ccccc3cn2)s1 + [H], 440.5
C-H: OB(O)c1ncc(COC=Nc2cc3ccccc3[c]n2)s1 + [H], 442.9
C-C: OB(O)c1nc[c]s1 + [CH2]OC=Nc1cc2ccccc2cn1, 450.7
C-H: OB(O)c1ncc(COC=Nc2cc3c[c]ccc3cn2)s1 + [H], 471.4
C-H: OB(O)c1ncc(COC=Nc2cc3cc[c]cc3cn2)s1 + [H], 473.1
C-H: OB(O)c1ncc(COC=Nc2cc3ccc[c]c3cn2)s1 + [H], 474.3
C-H: OB(O)c1ncc(COC=Nc2cc3[c]cccc3cn2)s1 + [H], 475.3
C-H: OB(O)c1n[c]c(COC=Nc2cc3ccccc3cn2)s1 + [H], 478.0
C-H: OB(O)c1ncc(COC=Nc2[c]c3ccccc3cn2)s1 + [H], 481.8
O-H: [O]B(O)c1ncc(COC=Nc2cc3ccccc3cn2)s1 + [H], 493.3
C-B: O[B]O + [c]1ncc(COC=Nc2cc3ccccc3cn2)s1, 506.0
B-O: [OH] + O[B]c1ncc(COC=Nc2cc3ccccc3cn2)s1, 635.6

CC(=O)Nc1ccc(NC(C)=O)cc1:

C-N: C[C]=O + CC(=O)Nc1ccc([NH])cc1, 339.9
C-C: [CH3] + CC(=O)Nc1ccc(N[C]=O)cc1, 367.8
N-H: CC(=O)[N]c1ccc(NC(C)=O)cc1 + [H], 393.4
C-H: [CH2]C(=O)Nc1ccc(NC(C)=O)cc1 + [H], 409.2
C-N: CC([NH])=O + CC(=O)Nc1cc[c]cc1, 461.3
C-H: CC(=O)Nc1[c]cc(NC(C)=O)cc1 + [H], 472.1